Computed geometry (isolated molecules, Å, at the energy minimum):

OB(O)[C@H]1OCCc2nc(S)cnc21, C7H9BN2O3S:

23
C7H9BN2O3S
C -0.42 1.80 2.07
H -2.43 -1.34 0.96
C -1.40 -1.40 0.62
O 2.79 0.71 -1.68
H 0.89 3.29 1.21
C 0.14 0.42 -0.14
N -1.01 0.62 1.93
C 0.46 -0.36 -1.39
H -1.58 1.85 4.04
H -1.64 -2.83 -0.99
O 0.01 -1.70 -1.31
H -1.97 -1.15 -1.45
H 1.90 -2.24 -2.22
H -0.07 0.15 -2.22
H 2.30 1.42 -1.24
C 0.43 2.32 1.10
S -0.74 2.75 3.52
C -0.73 -0.07 0.82
N 0.71 1.63 -0.00
B 2.02 -0.39 -1.77
C -1.33 -1.80 -0.84
H -0.89 -2.16 1.23
O 2.55 -1.54 -2.24

Rotational constants (GHz): 1.151, 0.389, 0.303

O=[N+]([O-])CO[SiH2]Cl, CH4ClNO3Si:

11
CH4ClNO3Si
H -0.73 -2.17 -0.86
C 0.11 0.87 0.76
O 1.41 -1.04 0.34
O 2.30 0.60 1.47
N 1.39 0.06 0.88
Cl -0.09 0.11 -2.49
H 0.35 1.65 0.05
H -0.05 1.28 1.75
O -0.95 0.09 0.39
H -2.58 -0.67 -1.30
Si -1.15 -0.78 -0.99

Rotational constants (GHz): 3.209, 1.170, 1.040

CC(=O)NC/N=C\CO, C5H10N2O2:

19
C5H10N2O2
H 0.25 1.77 0.90
H -0.80 -1.74 -2.04
H 1.86 2.54 2.30
N -1.21 0.55 -0.52
C -1.80 -1.60 -1.61
C -0.01 -0.10 -0.02
O 2.38 -0.53 1.25
N 0.68 0.86 0.81
H 3.43 1.94 1.75
H -2.68 -1.67 -3.35
O -2.82 -2.06 -2.48
H 2.71 1.27 3.20
H -2.90 0.32 -1.60
C -1.99 -0.15 -1.23
H 0.65 -0.42 -0.84
H -0.24 -0.99 0.57
H -1.86 -2.22 -0.72
C 2.49 1.66 2.21
C 1.86 0.57 1.39

Rotational constants (GHz): 5.540, 0.568, 0.521